Electron affinities of radicals (calculated, gas phase, 298.15 K, machine-learned potential, ±0.4 kcal/mol):

radical: anion; electron affinity (kcal/mol)
- [S]C1COCO1: [S-]C1COCO1; 57.2